Binding of pairs of molecules (calculated, gas phase, best geometry found, against the relaxed molecules far apart, ±0.4 kJ/mol)

| pair | interaction energy (kJ/mol) | closest contact |
| --- | --- | --- |
| CC=O with [H][H] | -4 | H···H 2.52 Å |
| COCCCBr with c1ccsc1 | -18 | H···H 2.78 Å |
| C1CCOC1 with O=CC=O | -30 | H···O 2.58 Å |
| ClCC1CC1 with O=c1cc[nH]c(=O)[nH]1 | -32 | Cl···H 2.34 Å |